Calculated conformers (gas phase, atoms numbered as in the SMILES, hydrogens last, machine-learned potential, ±0.1 kcal/mol)

CC(C)[C@]1(/C(C=O)=N\c2nnns2)CCCCO1:

conformer,shape,relative energy (kcal/mol)
1,C1-C2-C4-C5 55°; C2-C4-C5-C6 -98°; C4-C5-C6-O7 12°; C5-N8-C9-N10 -76°; C2 on C4 equatorial; C5 on C4 axial,0.00
2,C1-C2-C4-C5 -180°; C2-C4-C5-C6 -53°; C4-C5-C6-O7 -12°; C5-N8-C9-N10 83°,2.44
3,C1-C2-C4-C5 -41°; C2-C4-C5-C6 -54°; C4-C5-C6-O7 -24°; C5-N8-C9-N10 78°; C2 on C4 axial; C5 on C4 equatorial,2.75
4,C1-C2-C4-C5 -48°; C2-C4-C5-C6 -63°; C4-C5-C6-O7 3°; C5-N8-C9-N10 -88°,2.97
5,C1-C2-C4-C5 52°; C2-C4-C5-C6 -89°; C4-C5-C6-O7 2°; C5-N8-C9-N10 105°,3.94

CN(C)c1nc(CS)nn1C#CNO:

conformer,shape,relative energy (kcal/mol)
1,C1-N2-C4-N5 -132°; N5-C6-C7-S8 65°; C6-C7-S8-H23 -57°; C12-N13-O14-H25 -114°,0.00
2,C1-N2-C4-N5 -3°; N5-C6-C7-S8 -66°; C6-C7-S8-H23 58°; C12-N13-O14-H25 115°,0.18
3,C1-N2-C4-N5 -134°; N5-C6-C7-S8 -65°; C6-C7-S8-H23 58°; C12-N13-O14-H25 118°,0.21
4,C1-N2-C4-N5 -134°; N5-C6-C7-S8 -77°; C6-C7-S8-H23 -64°; C12-N13-O14-H25 -115°,0.65

C[Si](C)(C)c1ncccc1-c1ccncc1:

conformer,shape,relative energy (kcal/mol)
1,C1-Si2-C5-N6 -89°; C9-C10-C11-C12 -65°,0.00
2,C1-Si2-C5-N6 177°; C9-C10-C11-C12 82°,0.75

CNC(=O)c1cccc(C(C)(C)C)c1:

conformer,shape,relative energy (kcal/mol)
1,C1-N2-C3-O4 5°; N2-C3-C5-C6 -22°; C8-C9-C10-C11 0°,0.00
2,C1-N2-C3-O4 -4°; N2-C3-C5-C6 -157°; C8-C9-C10-C11 -179°,0.31
3,C1-N2-C3-O4 -5°; N2-C3-C5-C6 -156°; C8-C9-C10-C11 3°,0.35
4,C1-N2-C3-O4 -160°; N2-C3-C5-C6 40°; C8-C9-C10-C11 0°,4.25
5,C1-N2-C3-O4 -160°; N2-C3-C5-C6 -143°; C8-C9-C10-C11 2°,4.29

NC(=O)c1cccc(Cl)c1Cc1ccccc1:

conformer,shape,relative energy (kcal/mol)
1,H18-N1-C2-O3 -11°; N1-C2-C4-C5 52°; C8-C10-C11-C12 -109°; C10-C11-C12-C13 56°,0.00
2,H18-N1-C2-O3 10°; N1-C2-C4-C5 -50°; C8-C10-C11-C12 107°; C10-C11-C12-C13 117°,0.01
3,H18-N1-C2-O3 -171°; N1-C2-C4-C5 -137°; C8-C10-C11-C12 89°; C10-C11-C12-C13 166°,0.22
4,H18-N1-C2-O3 4°; N1-C2-C4-C5 138°; C8-C10-C11-C12 -90°; C10-C11-C12-C13 20°,0.25
5,H18-N1-C2-O3 7°; N1-C2-C4-C5 -47°; C8-C10-C11-C12 -73°; C10-C11-C12-C13 -55°,0.96

CP(C)[C@H]1CCCC[C@@H]1Oc1csc2c1CCC2:

conformer,shape,relative energy (kcal/mol)
1,C1-P2-C4-C5 167°; C8-C9-O10-C11 78°; C9-O10-C11-C12 3°; P2 on C4 axial; O10 on C9 axial,0.00
2,C1-P2-C4-C5 30°; C8-C9-O10-C11 82°; C9-O10-C11-C12 0°; P2 on C4 equatorial; O10 on C9 equatorial,0.55
3,C1-P2-C4-C5 70°; C8-C9-O10-C11 161°; C9-O10-C11-C12 -4°; P2 on C4 axial; O10 on C9 axial,1.59
4,C1-P2-C4-C5 177°; C8-C9-O10-C11 80°; C9-O10-C11-C12 1°,3.13
5,C1-P2-C4-C5 -60°; C8-C9-O10-C11 164°; C9-O10-C11-C12 1°,3.73